**Deprotonation enthalpies, calculated (isolated molecules, 298.15 K, ±0.6 kcal/mol)**

COCC(CC=O)[Si](C)(C)C:

ion formed: atom | deprotonation enthalpy (kcal/mol)
COCC([CH-]C=O)[Si](C)(C)C: C | 355.6

COCCC(CC=O)c1ccc(OC)cc1:

COCCC([CH-]C=O)c1ccc(OC)cc1: C | 356.8

COc1ccc(C(CC=O)CCC(C)=O)cc1:

COc1ccc(C([CH-]C=O)CCC(C)=O)cc1: C | 353.4
COc1ccc(C(CC=O)C[CH-]C(C)=O)cc1: C | 356.1
[CH2-]C(=O)CCC(CC=O)c1ccc(OC)cc1: C | 358.0

COc1ccc(C(CC=O)Cc2cccs2)cc1:

COc1ccc(C([CH-]C=O)Cc2cccs2)cc1: C | 355.1

COc1ccc(C(CO)CC=O)cc1:

COc1ccc(C([CH-]C=O)CO)cc1: C | 346.9

COc1ccc(CC(C)CC=O)cc1:

COc1ccc(CC(C)[CH-]C=O)cc1: C | 359.1

CP(C)CC(CC=O)B(O)O:

CP(C)CC([CH-]C=O)B(O)O: C | 346.5
CP(C)CC(CC=O)B([O-])O: O | 351.0

CS(=O)(=O)C(CC=O)CB(O)O:

CS(=O)(=O)C([CH-]C=O)CB(O)O: C | 338.9
CS(=O)(=O)C(CC=O)CB([O-])O: O | 345.5
CS(=O)(=O)[C-](CC=O)CB(O)O: C | 353.9
[CH2-]S(=O)(=O)C(CC=O)CB(O)O: C | 355.0

CS(=O)(=O)C(CC=O)COc1ccccc1:

CS(=O)(=O)C([CH-]C=O)COc1ccccc1: C | 342.7
CS(=O)(=O)[C-](CC=O)COc1ccccc1: C | 349.8
[CH2-]S(=O)(=O)C(CC=O)COc1ccccc1: C | 356.4

CS(=O)(=O)C(CN)CC=O:

CS(=O)(=O)C([CH-]C=O)CN: C | 340.4
CS(=O)(=O)[C-](CN)CC=O: C | 358.7
[CH2-]S(=O)(=O)C(CN)CC=O: C | 362.4

CS(=O)(=O)CC(CC=O)c1ccccc1:

CS(=O)(=O)CC([CH-]C=O)c1ccccc1: C | 346.0
[CH2-]S(=O)(=O)CC(CC=O)c1ccccc1: C | 359.8
CS(=O)(=O)[CH-]C(CC=O)c1ccccc1: C | 359.9

CS(=O)(=O)CC(CN)CC=O:

CS(=O)(=O)CC([CH-]C=O)CN: C | 346.2
CS(=O)(=O)[CH-]C(CN)CC=O: C | 359.6
[CH2-]S(=O)(=O)CC(CN)CC=O: C | 360.6
CS(=O)(=O)CC(C[NH-])CC=O: N | 373.1